Relaxed molecules: computed positions (Å); atoms in the order of the SMILES, hydrogens last

CC(=O)C[C@H]1CC[C@@H](C(C)=O)CC1:

atom x y z
C1 -2.805 0.700 3.385
C2 -1.553 1.019 2.606
O3 -0.531 1.362 3.160
C4 -1.655 0.896 1.102
C5 -0.323 0.920 0.370
C6 0.487 -0.345 0.646
C7 1.824 -0.310 -0.085
C8 1.627 -0.148 -1.598
C9 1.052 -1.407 -2.233
C10 1.735 -2.715 -1.914
O11 0.098 -1.374 -2.980
C12 0.784 1.086 -1.902
C13 -0.534 1.088 -1.132
H14 -3.675 1.171 2.930
H15 -2.694 1.022 4.416
H16 -2.971 -0.378 3.359
H17 -2.214 -0.014 0.859
H18 -2.290 1.724 0.767
H19 0.251 1.772 0.747
H20 -0.096 -1.213 0.314
H21 0.654 -0.455 1.718
H22 2.403 0.543 0.278
H23 2.410 -1.202 0.136
H24 2.617 -0.034 -2.058
H25 1.391 -3.069 -0.941
H26 1.469 -3.450 -2.667
H27 2.816 -2.601 -1.856
H28 1.364 1.971 -1.624
H29 0.588 1.144 -2.971
H30 -1.069 2.020 -1.327
H31 -1.165 0.277 -1.501

Double bonds: C2=O3, C9=O11

C=C[C@@H](OC/C=C/Oc1ccccc1)C(F)(F)F:

atom x y z
C1 -3.009 0.902 0.179
C2 -3.249 0.176 -0.910
C3 -2.288 0.093 -2.059
O4 -1.953 -1.237 -2.379
C5 -1.132 -1.870 -1.396
C6 0.225 -1.258 -1.297
C7 0.624 -0.639 -0.188
O8 1.829 -0.004 -0.119
C9 2.387 0.161 1.126
C10 2.168 -0.725 2.172
C11 2.794 -0.497 3.395
C12 3.638 0.592 3.567
C13 3.857 1.463 2.502
C14 3.234 1.253 1.281
C15 -2.892 0.675 -3.327
F16 -2.043 0.606 -4.349
F17 -4.012 0.044 -3.685
F18 -3.196 1.964 -3.141
H19 -2.102 1.484 0.274
H20 -3.715 0.943 0.995
H21 -4.154 -0.411 -1.007
H22 -1.396 0.690 -1.843
H23 -1.070 -2.902 -1.731
H24 -1.628 -1.852 -0.422
H25 0.880 -1.299 -2.158
H26 0.001 -0.563 0.697
H27 1.541 -1.595 2.033
H28 2.629 -1.189 4.210
H29 4.125 0.759 4.515
H30 4.516 2.311 2.624
H31 3.389 1.919 0.444

Double bonds: C1=C2, C6=C7
Aromatic bonds: C9:C10, C9:C14, C10:C11, C11:C12, C12:C13, C13:C14

CC#C[C@@H]1C=CCC[C@@H]1C1CCC1:

atom x y z
C1 0.625 0.833 3.986
C2 0.356 1.022 2.563
C3 0.136 1.177 1.387
C4 -0.149 1.369 -0.043
C5 -1.380 2.229 -0.214
C6 -2.549 1.755 -0.647
C7 -2.789 0.313 -0.985
C8 -1.661 -0.582 -0.485
C9 -0.304 0.036 -0.799
C10 0.838 -0.915 -0.521
C11 1.011 -2.154 -1.431
C12 2.540 -1.956 -1.326
C13 2.274 -0.493 -0.907
H14 1.121 -0.120 4.162
H15 1.268 1.626 4.365
H16 -0.300 0.845 4.560
H17 0.703 1.902 -0.474
H18 -1.282 3.276 0.045
H19 -3.380 2.440 -0.762
H20 -3.744 -0.005 -0.561
H21 -2.894 0.211 -2.070
H22 -1.740 -0.710 0.598
H23 -1.733 -1.573 -0.936
H24 -0.281 0.287 -1.867
H25 0.816 -1.222 0.527
H26 0.593 -3.101 -1.096
H27 0.653 -1.942 -2.440
H28 2.954 -2.531 -0.501
H29 3.138 -2.131 -2.217
H30 2.259 0.167 -1.777
H31 2.904 -0.054 -0.136

Double bond: C5=C6
Triple bond: C2#C3

C=CCN/C=C\C(N)=O:

atom x y z
C1 1.640 -1.855 2.761
C2 0.980 -0.766 2.372
C3 1.390 0.068 1.199
N4 0.336 0.133 0.212
C5 0.017 1.254 -0.456
C6 -0.848 1.339 -1.503
C7 -1.507 0.159 -2.034
N8 -2.331 0.357 -3.109
O9 -1.334 -0.978 -1.586
H10 2.523 -2.190 2.233
H11 1.317 -2.438 3.611
H12 0.086 -0.449 2.898
H13 2.310 -0.337 0.770
H14 1.601 1.090 1.521
H15 -0.077 -0.716 -0.158
H16 0.500 2.155 -0.095
H17 -1.034 2.306 -1.942
H18 -2.651 1.281 -3.329
H19 -2.917 -0.416 -3.367

Double bonds: C1=C2, C5=C6, C7=O9

O=C(OCc1ccccc1)OCC1CCC1:

atom x y z
O1 -0.360 1.671 -1.162
C2 -0.996 1.537 -0.149
O3 -2.223 1.022 -0.056
C4 -2.746 0.493 -1.294
C5 -2.227 -0.889 -1.558
C6 -2.762 -1.975 -0.867
C7 -2.276 -3.258 -1.084
C8 -1.250 -3.464 -2.001
C9 -0.715 -2.387 -2.697
C10 -1.199 -1.102 -2.474
O11 -0.608 1.886 1.074
C12 0.726 2.422 1.155
C13 1.755 1.326 1.179
C14 1.775 0.363 2.387
C15 3.318 0.430 2.356
C16 3.203 1.735 1.537
H17 -3.821 0.484 -1.138
H18 -2.495 1.172 -2.105
H19 -3.562 -1.812 -0.154
H20 -2.697 -4.094 -0.544
H21 -0.873 -4.463 -2.175
H22 0.084 -2.544 -3.409
H23 -0.772 -0.257 -2.995
H24 0.890 3.104 0.321
H25 0.735 2.977 2.091
H26 1.732 0.773 0.241
H27 1.374 0.851 3.276
H28 1.300 -0.606 2.271
H29 3.738 -0.377 1.758
H30 3.844 0.476 3.307
H31 3.903 1.895 0.720
H32 3.209 2.610 2.188

Double bond: O1=C2
Aromatic bonds: C5:C6, C5:C10, C6:C7, C7:C8, C8:C9, C9:C10

CC(C)[C@@H]1C=C1c1ccco1:

atom x y z
C1 -1.006 2.034 0.650
C2 -0.557 1.040 1.710
C3 -1.614 -0.036 1.927
C4 0.778 0.393 1.372
C5 1.824 1.071 0.535
C6 1.182 0.096 -0.043
C7 0.935 -0.753 -1.155
C8 0.081 -1.804 -1.324
C9 0.290 -2.283 -2.652
C10 1.250 -1.487 -3.188
O11 1.658 -0.551 -2.297
H12 -1.146 1.536 -0.312
H13 -1.954 2.491 0.935
H14 -0.273 2.827 0.507
H15 -0.422 1.580 2.654
H16 -2.554 0.396 2.273
H17 -1.812 -0.564 0.992
H18 -1.287 -0.769 2.666
H19 1.115 -0.303 2.141
H20 2.583 1.829 0.484
H21 -0.600 -2.180 -0.582
H22 -0.204 -3.104 -3.141
H23 1.728 -1.460 -4.149

Double bond: C5=C6
Aromatic bonds: C7:C8, C7:O11, C8:C9, C9:C10, C10:O11

N#Cc1ccc(C/C(O)=C/F)cc1:

atom x y z
N1 1.807 -3.392 3.454
C2 1.294 -2.714 2.668
C3 0.659 -1.872 1.695
C4 -0.200 -0.854 2.110
C5 -0.816 -0.050 1.163
C6 -0.589 -0.247 -0.199
C7 -1.242 0.646 -1.216
C8 -0.442 1.862 -1.550
O9 -1.055 2.651 -2.473
C10 0.742 2.170 -1.026
F11 1.347 3.313 -1.434
C12 0.272 -1.267 -0.600
C13 0.897 -2.079 0.335
H14 -0.379 -0.702 3.164
H15 -1.481 0.741 1.483
H16 -2.218 0.977 -0.857
H17 -1.419 0.097 -2.144
H18 -0.490 3.412 -2.643
H19 1.292 1.606 -0.296
H20 0.456 -1.426 -1.655
H21 1.561 -2.871 0.021

Double bond: C8=C10
Triple bond: N1#C2
Aromatic bonds: C3:C4, C3:C13, C4:C5, C5:C6, C6:C12, C12:C13